Bond strengths (computed, isolated molecules, 298.15 K, some bonds left out, ±3 kJ/mol)

Cc1ccc(COC(OC(=O)C(O)c2ncon2)S(N)(=O)=O)cc1:

bond	radicals formed	bond dissociation enthalpy (kJ/mol)
C-C	[CH3] + NS(=O)(=O)C(OCc1cc[c]cc1)OC(=O)C(O)c1ncon1	434.3
C-C	Cc1cc[c]cc1 + [CH2]OC(OC(=O)C(O)c1ncon1)S(N)(=O)=O	438.9
C-O	Cc1ccc(C[O])cc1 + NS(=O)(=O)[CH]OC(=O)C(O)c1ncon1	383.9
C-O	Cc1ccc(CO[CH]S(N)(=O)=O)cc1 + [O]C(=O)C(O)c1ncon1	377.2
C-C	Cc1ccc(COC(O[C]=O)S(N)(=O)=O)cc1 + O[CH]c1ncon1	327.0
C-O	Cc1ccc(COC(OC(=O)[CH]c2ncon2)S(N)(=O)=O)cc1 + [OH]	350.8
C-C	Cc1ccc(COC(OC(=O)[CH]O)S(N)(=O)=O)cc1 + [c]1ncon1	396.1
C-S	Cc1ccc(CO[CH]OC(=O)C(O)c2ncon2)cc1 + N[S](=O)=O	291.4
N-S	Cc1ccc(COC(OC(=O)C(O)c2ncon2)[S](=O)=O)cc1 + [NH2]	329.2
C-H	[CH2]c1ccc(COC(OC(=O)C(O)c2ncon2)S(N)(=O)=O)cc1 + [H]	381.1
C-H	Cc1[c]cc(COC(OC(=O)C(O)c2ncon2)S(N)(=O)=O)cc1 + [H]	472.8
C-H	Cc1c[c]c(COC(OC(=O)C(O)c2ncon2)S(N)(=O)=O)cc1 + [H]	473.0
C-H	Cc1ccc([CH]OC(OC(=O)C(O)c2ncon2)S(N)(=O)=O)cc1 + [H]	362.8
C-H	Cc1ccc(CO[C](OC(=O)C(O)c2ncon2)S(N)(=O)=O)cc1 + [H]	411.9
C-H	Cc1ccc(COC(OC(=O)[C](O)c2ncon2)S(N)(=O)=O)cc1 + [H]	348.8
O-H	Cc1ccc(COC(OC(=O)C([O])c2ncon2)S(N)(=O)=O)cc1 + [H]	464.0
C-H	Cc1ccc(COC(OC(=O)C(O)c2n[c]on2)S(N)(=O)=O)cc1 + [H]	498.5
N-H	Cc1ccc(COC(OC(=O)C(O)c2ncon2)S([NH])(=O)=O)cc1 + [H]	460.6

Cc1ccc(COc2ccccc2CN)nc1Oc1ccccc1:

bond	radicals formed	bond dissociation enthalpy (kJ/mol)
C-C	[CH3] + NCc1ccccc1OCc1cc[c]c(Oc2ccccc2)n1	446.7
C-C	Cc1cc[c]nc1Oc1ccccc1 + [CH2]Oc1ccccc1CN	423.8
C-O	[CH2]c1ccc(C)c(Oc2ccccc2)n1 + NCc1ccccc1[O]	233.3
C-O	Cc1ccc(C[O])nc1Oc1ccccc1 + NCc1[c]cccc1	437.9
C-C	Cc1ccc(COc2[c]cccc2)nc1Oc1ccccc1 + [CH2]N	413.7
C-N	[CH2]c1ccccc1OCc1ccc(C)c(Oc2ccccc2)n1 + [NH2]	316.9
C-O	Cc1[c]nc(COc2ccccc2CN)cc1 + [O]c1ccccc1	350.8
C-O	Cc1ccc(COc2ccccc2CN)nc1[O] + [c]1ccccc1	361.0
C-H	[CH2]c1ccc(COc2ccccc2CN)nc1Oc1ccccc1 + [H]	375.0
C-H	Cc1[c]cc(COc2ccccc2CN)nc1Oc1ccccc1 + [H]	470.7
C-H	Cc1c[c]c(COc2ccccc2CN)nc1Oc1ccccc1 + [H]	476.4
C-H	Cc1ccc([CH]Oc2ccccc2CN)nc1Oc1ccccc1 + [H]	359.2
C-H	Cc1ccc(COc2[c]cccc2CN)nc1Oc1ccccc1 + [H]	469.2
C-H	Cc1ccc(COc2c[c]ccc2CN)nc1Oc1ccccc1 + [H]	470.7
C-H	Cc1ccc(COc2cc[c]cc2CN)nc1Oc1ccccc1 + [H]	473.6
C-H	Cc1ccc(COc2ccc[c]c2CN)nc1Oc1ccccc1 + [H]	469.9
C-H	Cc1ccc(COc2ccccc2[CH]N)nc1Oc1ccccc1 + [H]	350.9
N-H	Cc1ccc(COc2ccccc2C[NH])nc1Oc1ccccc1 + [H]	422.8
C-H	Cc1ccc(COc2ccccc2CN)nc1Oc1[c]cccc1 + [H]	478.3
C-H	Cc1ccc(COc2ccccc2CN)nc1Oc1c[c]ccc1 + [H]	471.8
C-H	Cc1ccc(COc2ccccc2CN)nc1Oc1cc[c]cc1 + [H]	474.4

Cc1ccc(CS(C)(=O)=O)c(NN)c1N(C)C:

bond	radicals formed	bond dissociation enthalpy (kJ/mol)
C-C	[CH3] + CN(C)c1[c]ccc(CS(C)(=O)=O)c1NN	416.5
C-C	Cc1cc[c]c(NN)c1N(C)C + [CH2]S(C)(=O)=O	437.8
C-S	[CH2]c1ccc(C)c(N(C)C)c1NN + C[S](=O)=O	258.4
C-S	Cc1ccc(C[S](=O)=O)c(NN)c1N(C)C + [CH3]	292.1
C-N	Cc1ccc(CS(C)(=O)=O)[c]c1N(C)C + [NH]N	332.6
N-N	Cc1ccc(CS(C)(=O)=O)c([NH])c1N(C)C + [NH2]	205.3
C-N	Cc1[c]c(NN)c(CS(C)(=O)=O)cc1 + C[N]C	363.3
C-N	C[N]c1c(C)ccc(CS(C)(=O)=O)c1NN + [CH3]	276.5
C-H	[CH2]c1ccc(CS(C)(=O)=O)c(NN)c1N(C)C + [H]	371.6
C-H	Cc1[c]cc(CS(C)(=O)=O)c(NN)c1N(C)C + [H]	471.7
C-H	Cc1c[c]c(CS(C)(=O)=O)c(NN)c1N(C)C + [H]	475.6
C-H	Cc1ccc([CH]S(C)(=O)=O)c(NN)c1N(C)C + [H]	384.2
C-H	[CH2]S(=O)(=O)Cc1ccc(C)c(N(C)C)c1NN + [H]	434.7
N-H	Cc1ccc(CS(C)(=O)=O)c([N]N)c1N(C)C + [H]	318.3
N-H	Cc1ccc(CS(C)(=O)=O)c(N[NH])c1N(C)C + [H]	326.7
C-H	[CH2]N(C)c1c(C)ccc(CS(C)(=O)=O)c1NN + [H]	375.2

Cc1ccc(CSC2Cc3cccnc32)c(C)c1CN:

bond	radicals formed	bond dissociation enthalpy (kJ/mol)
C-C	[CH3] + Cc1c(CN)[c]ccc1CSC1Cc2cccnc21	423.0
C-C	Cc1[c]ccc(C)c1CN + [CH2]SC1Cc2cccnc21	405.1
C-S	[CH2]c1ccc(C)c(CN)c1C + [S]C1Cc2cccnc21	271.6
C-S	Cc1ccc(C[S])c(C)c1CN + [CH]1Cc2cccnc21	293.5
C-C	Cc1ccc(CSC2Cc3cccnc32)[c]c1CN + [CH3]	421.9
C-C	Cc1[c]c(C)c(CSC2Cc3cccnc32)cc1 + [CH2]N	383.6
C-N	[CH2]c1c(C)ccc(CSC2Cc3cccnc32)c1C + [NH2]	298.8
C-H	[CH2]c1ccc(CSC2Cc3cccnc32)c(C)c1CN + [H]	373.1
C-H	Cc1[c]cc(CSC2Cc3cccnc32)c(C)c1CN + [H]	470.1
C-H	Cc1c[c]c(CSC2Cc3cccnc32)c(C)c1CN + [H]	473.4
C-H	Cc1ccc([CH]SC2Cc3cccnc32)c(C)c1CN + [H]	370.4
C-H	Cc1ccc(CS[C]2Cc3cccnc32)c(C)c1CN + [H]	358.1
C-H	Cc1ccc(CSC2[CH]c3cccnc32)c(C)c1CN + [H]	389.2
C-H	Cc1ccc(CSC2Cc3[c]ccnc32)c(C)c1CN + [H]	463.4
C-H	Cc1ccc(CSC2Cc3c[c]cnc32)c(C)c1CN + [H]	471.8
C-H	Cc1ccc(CSC2Cc3cc[c]nc32)c(C)c1CN + [H]	453.8
C-H	[CH2]c1c(CSC2Cc3cccnc32)ccc(C)c1CN + [H]	374.9
C-H	Cc1ccc(CSC2Cc3cccnc32)c(C)c1[CH]N + [H]	347.8
N-H	Cc1ccc(CSC2Cc3cccnc32)c(C)c1C[NH] + [H]	416.7

Cc1ccc(CSc2cccc3ccccc23)[nH]1:

bond	radicals formed	bond dissociation enthalpy (kJ/mol)
C-C	[CH3] + [c]1ccc(CSc2cccc3ccccc23)[nH]1	468.3
C-C	Cc1cc[c][nH]1 + [CH2]Sc1cccc2ccccc12	446.3
C-S	[CH2]c1ccc(C)[nH]1 + [S]c1cccc2ccccc12	221.1
C-S	Cc1ccc(C[S])[nH]1 + [c]1cccc2ccccc12	376.1
C-H	[CH2]c1ccc(CSc2cccc3ccccc23)[nH]1 + [H]	363.3
C-H	Cc1[c]cc(CSc2cccc3ccccc23)[nH]1 + [H]	498.7
C-H	Cc1c[c]c(CSc2cccc3ccccc23)[nH]1 + [H]	498.9
C-H	Cc1ccc([CH]Sc2cccc3ccccc23)[nH]1 + [H]	346.7
C-H	Cc1ccc(CSc2[c]ccc3ccccc23)[nH]1 + [H]	472.8
C-H	Cc1ccc(CSc2c[c]cc3ccccc23)[nH]1 + [H]	471.5
C-H	Cc1ccc(CSc2cc[c]c3ccccc23)[nH]1 + [H]	472.8
C-H	Cc1ccc(CSc2cccc3[c]cccc23)[nH]1 + [H]	472.7
C-H	Cc1ccc(CSc2cccc3c[c]ccc23)[nH]1 + [H]	471.9
C-H	Cc1ccc(CSc2cccc3cc[c]cc23)[nH]1 + [H]	472.2
C-H	Cc1ccc(CSc2cccc3ccc[c]c23)[nH]1 + [H]	474.6
N-H	CC1=CC=C(CSc2cccc3ccccc23)[N]1 + [H]	374.0

Cc1ccc(Cc2[nH]cnc2C(=O)O)c(C(=O)O)c1C=NO:

bond	radicals formed	bond dissociation enthalpy (kJ/mol)
C-C	[CH3] + O=C(O)c1nc[nH]c1Cc1cc[c]c(C=NO)c1C(=O)O	433.7
C-C	Cc1cc[c]c(C(=O)O)c1C=NO + [CH2]c1[nH]cnc1C(=O)O	404.5
C-C	[CH2]c1ccc(C)c(C=NO)c1C(=O)O + O=C(O)c1[c][nH]cn1	465.6
C-C	Cc1ccc(Cc2[c]nc[nH]2)c(C(=O)O)c1C=NO + O=[C]O	491.6
C-O	Cc1ccc(Cc2[nH]cnc2[C]=O)c(C(=O)O)c1C=NO + [OH]	469.4
C-C	Cc1ccc(Cc2[nH]cnc2C(=O)O)[c]c1C=NO + O=[C]O	447.5
C-O	Cc1ccc(Cc2[nH]cnc2C(=O)O)c([C]=O)c1C=NO + [OH]	445.5
C-C	Cc1[c]c(C(=O)O)c(Cc2[nH]cnc2C(=O)O)cc1 + [CH]=NO	452.2
N-O	Cc1ccc(Cc2[nH]cnc2C(=O)O)c(C(=O)O)c1C=[N] + [OH]	264.2
C-H	[CH2]c1ccc(Cc2[nH]cnc2C(=O)O)c(C(=O)O)c1C=NO + [H]	381.3
C-H	Cc1[c]cc(Cc2[nH]cnc2C(=O)O)c(C(=O)O)c1C=NO + [H]	472.6
C-H	Cc1c[c]c(Cc2[nH]cnc2C(=O)O)c(C(=O)O)c1C=NO + [H]	480.0
C-H	Cc1ccc([CH]c2[nH]cnc2C(=O)O)c(C(=O)O)c1C=NO + [H]	383.2
N-H	Cc1ccc(CC2=C(C(=O)O)N=C[N]2)c(C(=O)O)c1C=NO + [H]	435.4
C-H	Cc1ccc(Cc2[nH][c]nc2C(=O)O)c(C(=O)O)c1C=NO + [H]	492.1
O-H	Cc1ccc(Cc2[nH]cnc2C([O])=O)c(C(=O)O)c1C=NO + [H]	469.6
O-H	Cc1ccc(Cc2[nH]cnc2C(=O)O)c(C([O])=O)c1C=NO + [H]	459.4
C-H	Cc1ccc(Cc2[nH]cnc2C(=O)O)c(C(=O)O)c1[C]=NO + [H]	421.2
O-H	Cc1ccc(Cc2[nH]cnc2C(=O)O)c(C(=O)O)c1C=N[O] + [H]	352.3

Cc1ccc(F)cc1C(C)(C)C:

bond	radicals formed	bond dissociation enthalpy (kJ/mol)
C-C	[CH3] + CC(C)(C)c1[c]ccc(F)c1	406.4
C-F	Cc1cc[c]cc1C(C)(C)C + [F]	530.3
C-C	Cc1[c]cc(F)cc1 + C[C](C)C	389.7
C-C	C[C](C)c1cc(F)ccc1C + [CH3]	314.6
C-H	[CH2]c1ccc(F)cc1C(C)(C)C + [H]	372.1
C-H	Cc1[c]cc(F)cc1C(C)(C)C + [H]	468.8
C-H	Cc1c[c]c(F)cc1C(C)(C)C + [H]	482.6
C-H	Cc1ccc(F)[c]c1C(C)(C)C + [H]	469.5
C-H	[CH2]C(C)(C)c1cc(F)ccc1C + [H]	418.9